# Calculated reaction energies (gas phase, 298.15 K, ±3 kJ/mol)

| reaction | heat of reaction (kJ/mol) |
| --- | --- |
| O=[N+]([O-])c1ncnc2c1C1CCCNC21 + water, O ⇌ c1ncc2c(n1)C1NCCCC21 + nitric acid, O[N+](=O)[O-] | 113.9 |
| O=[N+]([O-])c1ncc2c(n1)C1NCCCC21 + water, O ⇌ c1ncc2c(n1)C1NCCCC21 + nitric acid, O[N+](=O)[O-] | 105.1 |
| O=CC(Cl)S(=O)(=O)O + hydrogen chloride, Cl ⇌ O=CCS(=O)(=O)O + chlorine, ClCl | 90.3 |
| O=S(=O)(O)CC(O)O ⇌ O=CCS(=O)(=O)O + water, O | 55.4 |
| CC1CCN(CN)C1 + methyl formate, COC=O ⇌ COC(=O)C1CCN(CN)C1 + methane, C | -39.1 |
| methanol, CO + NCN1CCC(C(=O)O)C1 ⇌ COC(=O)C1CCN(CN)C1 + water, O | -20.2 |
| CN(C)COC(=O)C(N)(Cl)CN + hydrogen chloride, Cl ⇌ CN(C)COC(=O)C(N)CN + chlorine, ClCl | 144.2 |
| CN(C)CO + NCC(N)C(=O)O ⇌ CN(C)COC(=O)C(N)CN + water, O | -9.9 |